# Conformers, computed (isolated molecules, atoms numbered as in the SMILES, hydrogens last, ±0.004 eV)

## CC(=O)Nc1cc(NC(=O)O)cc(N(C)C)c1

conformer	shape	energy above the lowest (eV)
1	C1-C2-N4-C5 176°; C2-N4-C5-C6 -177°; C6-C7-N8-C9 0°; C7-N8-C9-O10 0°; N8-C9-O11-H24 -180°	0.000
2	C1-C2-N4-C5 176°; C2-N4-C5-C6 1°; C6-C7-N8-C9 -180°; C7-N8-C9-O10 -1°; N8-C9-O11-H24 180°	0.007
3	C1-C2-N4-C5 -176°; C2-N4-C5-C6 176°; C6-C7-N8-C9 180°; C7-N8-C9-O10 0°; N8-C9-O11-H24 180°	0.031

## CN[C@@H](C(F)F)n1nc(Cl)c(OC(F)(F)F)c1OC(F)(F)F

conformer	shape	energy above the lowest (eV)
1	C1-N2-C3-C4 172°; N2-C3-C4-F5 59°; N2-C3-N7-N8 -40°; C9-C11-O12-C13 -98°; C11-O12-C13-F14 59°	0.000
2	C1-N2-C3-C4 174°; N2-C3-C4-F5 176°; N2-C3-N7-N8 -60°; C9-C11-O12-C13 97°; C11-O12-C13-F14 63°	0.028
3	C1-N2-C3-C4 172°; N2-C3-C4-F5 61°; N2-C3-N7-N8 -36°; C9-C11-O12-C13 95°; C11-O12-C13-F14 -62°	0.040
4	C1-N2-C3-C4 177°; N2-C3-C4-F5 -69°; N2-C3-N7-N8 127°; C9-C11-O12-C13 -97°; C11-O12-C13-F14 -179°	0.112
5	C1-N2-C3-C4 -47°; N2-C3-C4-F5 -53°; N2-C3-N7-N8 -82°; C9-C11-O12-C13 98°; C11-O12-C13-F14 63°	0.145

## C#Cc1oc(C(=O)O)cc1Br

conformer	shape	energy above the lowest (eV)
1	O4-C5-C6-O7 180°; C5-C6-O8-H13 -180°	0.000
2	O4-C5-C6-O7 0°; C5-C6-O8-H13 180°	0.004
3	O4-C5-C6-O7 180°; C5-C6-O8-H13 0°	0.085
4	O4-C5-C6-O7 0°; C5-C6-O8-H13 0°	0.266

## FC(F)[C@@H](Cl)C[C@@H]1CO1

conformer	shape	energy above the lowest (eV)
1	F1-C2-C4-Cl5 177°; C2-C4-C6-C7 -64°; C4-C6-C7-C8 141°	0.000
2	F1-C2-C4-Cl5 -74°; C2-C4-C6-C7 70°; C4-C6-C7-C8 135°	0.036
3	F1-C2-C4-Cl5 -71°; C2-C4-C6-C7 174°; C4-C6-C7-C8 -89°	0.036
4	F1-C2-C4-Cl5 -77°; C2-C4-C6-C7 64°; C4-C6-C7-C8 -102°	0.063
5	F1-C2-C4-Cl5 67°; C2-C4-C6-C7 -58°; C4-C6-C7-C8 -95°	0.070